Calculated enthalpies of homolysis (gas phase, 298.15 K, machine-learned potential, ±0.5 kcal/mol)

O=[N+]([O-])c1ccc(C=S)cc1:

{"bond": "C-N", "radicals_formed": "O=[N+][O-] + S=Cc1cc[c]cc1", "enthalpy_of_homolysis_kcal_per_mol": 72.3}
{"bond": "C-H", "radicals_formed": "O=[N+]([O-])c1ccc([C]=S)cc1 + [H] (hydrogen atom)", "enthalpy_of_homolysis_kcal_per_mol": 92.6}
{"bond": "C-C", "radicals_formed": "O=[N+]([O-])c1cc[c]cc1 + [CH]=S", "enthalpy_of_homolysis_kcal_per_mol": 101.3}
{"bond": "C-H", "radicals_formed": "O=[N+]([O-])c1c[c]c(C=S)cc1 + [H] (hydrogen atom)", "enthalpy_of_homolysis_kcal_per_mol": 114.0}
{"bond": "C-H", "radicals_formed": "O=[N+]([O-])c1[c]cc(C=S)cc1 + [H] (hydrogen atom)", "enthalpy_of_homolysis_kcal_per_mol": 115.6}

C=Cc1ccc([Si](C)(C)C)c(F)c1:

{"bond": "C-Si", "radicals_formed": "C=Cc1ccc([Si](C)C)c(F)c1 + [CH3] (methyl radical)", "enthalpy_of_homolysis_kcal_per_mol": 92.1}
{"bond": "C-H", "radicals_formed": "[CH2][Si](C)(C)c1ccc(C=C)cc1F + [H] (hydrogen atom)", "enthalpy_of_homolysis_kcal_per_mol": 101.4}
{"bond": "C-H", "radicals_formed": "C=[C]c1ccc([Si](C)(C)C)c(F)c1 + [H] (hydrogen atom)", "enthalpy_of_homolysis_kcal_per_mol": 103.2}
{"bond": "C-Si", "radicals_formed": "C=Cc1cc[c]c(F)c1 + C[Si](C)C", "enthalpy_of_homolysis_kcal_per_mol": 108.2}
{"bond": "C-H", "radicals_formed": "[CH]=Cc1ccc([Si](C)(C)C)c(F)c1 + [H] (hydrogen atom)", "enthalpy_of_homolysis_kcal_per_mol": 111.1}
{"bond": "C-H", "radicals_formed": "C=Cc1c[c]c([Si](C)(C)C)c(F)c1 + [H] (hydrogen atom)", "enthalpy_of_homolysis_kcal_per_mol": 111.3}
{"bond": "C-H", "radicals_formed": "C=Cc1[c]cc([Si](C)(C)C)c(F)c1 + [H] (hydrogen atom)", "enthalpy_of_homolysis_kcal_per_mol": 112.8}
{"bond": "C-H", "radicals_formed": "C=Cc1[c]c(F)c([Si](C)(C)C)cc1 + [H] (hydrogen atom)", "enthalpy_of_homolysis_kcal_per_mol": 114.3}
{"bond": "C-C", "radicals_formed": "[CH]=C (vinyl radical) + C[Si](C)(C)c1cc[c]cc1F", "enthalpy_of_homolysis_kcal_per_mol": 116.2}
{"bond": "C-F", "radicals_formed": "C=Cc1c[c]c([Si](C)(C)C)cc1 + [F] (fluorine atom)", "enthalpy_of_homolysis_kcal_per_mol": 126.8}